# Geometry (calculated, gas phase, Å, at the energy minimum)

21
C8H10FNO
H -1.80 4.56 1.82
H 2.08 -4.30 -2.55
O -2.69 2.10 1.79
C -0.95 0.39 0.48
H 0.28 2.03 0.75
C -0.08 -0.41 -0.16
H -1.47 -2.04 -0.37
C 1.72 -2.39 -1.61
H -0.08 -3.58 -1.50
H -1.97 0.10 0.70
N -0.64 1.67 0.91
H 2.21 -1.46 -1.37
F 3.71 -3.10 -2.60
C -0.45 -1.74 -0.59
C -1.56 2.47 1.57
H -0.11 4.09 1.50
H 0.92 -0.05 -0.35
C 0.34 -2.62 -1.24
H -0.85 3.78 3.08
C -1.03 3.81 2.01
C 2.43 -3.32 -2.25
SMILES: CC(=O)N/C=C/C=C\C=C\F

23
C8H10N2O3
C 2.05 3.16 0.80
O -3.84 -3.58 -0.19
O 1.35 3.84 1.50
N -3.03 -4.16 -0.91
H 3.80 3.04 -0.49
C -1.96 -1.41 0.11
C 3.46 3.54 0.42
H -2.95 -1.63 0.46
C 0.39 1.42 0.59
C -0.06 0.23 0.13
H -1.16 -4.21 -1.82
H 2.26 1.41 -0.29
H 4.12 3.29 1.24
C -1.31 -2.38 -0.74
C -1.37 -0.25 0.48
H 3.50 4.62 0.27
O -3.23 -5.26 -1.43
H -0.21 2.05 1.23
N 1.63 1.94 0.30
H 0.58 -0.36 -0.51
H -1.95 0.41 1.12
C -1.75 -3.57 -1.19
H -0.31 -2.14 -1.08
SMILES: CC(=O)N/C=C/C=C\C=C/[N+](=O)[O-]

32
C15H14N2O
C -0.50 -1.49 -2.04
C -0.09 -0.77 2.28
H 0.62 1.03 -1.98
H -0.85 -3.20 -0.04
C 0.47 0.52 5.67
C 0.28 0.72 -2.96
H 0.10 0.11 1.68
C 0.81 1.87 6.23
C -0.36 -1.22 -0.73
H -1.14 -1.89 -4.58
H -0.07 -0.22 -0.42
H 1.31 2.52 5.51
N 0.34 2.82 -7.31
C -0.30 -0.54 -3.14
H 1.44 1.74 7.10
C -0.57 -2.21 0.30
C -0.54 -0.06 -5.51
C -0.70 -0.91 -4.43
H 0.55 1.30 3.77
H -0.15 -1.53 4.28
C 0.03 1.20 -5.31
C 0.44 1.59 -4.03
H 0.89 2.56 -3.88
H -0.11 2.36 6.55
N 0.37 0.47 4.30
H -0.82 -2.48 -2.33
H -0.64 -2.85 2.29
C 0.20 2.10 -6.42
C 0.02 -0.69 3.62
C -0.45 -2.01 1.63
O 0.28 -0.46 6.37
H -0.85 -0.35 -6.50
SMILES: CC(=O)N/C=C/C=C\C=C\c1ccc(C#N)cc1